# Calculated deprotonation enthalpies of CC(=O)OC(CF)CCl (gas phase, 298.15 K, from a machine-learned potential, ±2 kJ/mol)

ion formed: atom, deprotonation enthalpy (kJ/mol)
[CH2-]C(=O)OC(CF)CCl: C, 1513